**Conformers, calculated (gas phase, atoms numbered as in the SMILES, hydrogens last, ±0.1 kcal/mol)**

**C=C(CO/C=C\Cl)Oc1ccccc1**

conformer: shape | energy above the lowest (kcal/mol)
- 1: C1-C2-C3-O4 -112°; C2-C3-O4-C5 -168°; C3-O4-C5-C6 -171°; C1-C2-O8-C9 11°; C2-O8-C9-C10 78° | 0.00
- 2: C1-C2-C3-O4 -128°; C2-C3-O4-C5 62°; C3-O4-C5-C6 -167°; C1-C2-O8-C9 -139°; C2-O8-C9-C10 -130° | 0.06
- 3: C1-C2-C3-O4 -129°; C2-C3-O4-C5 61°; C3-O4-C5-C6 -167°; C1-C2-O8-C9 -141°; C2-O8-C9-C10 54° | 0.06
- 4: C1-C2-C3-O4 0°; C2-C3-O4-C5 -79°; C3-O4-C5-C6 168°; C1-C2-O8-C9 -110°; C2-O8-C9-C10 -161° | 0.08
- 5: C1-C2-C3-O4 -124°; C2-C3-O4-C5 -152°; C3-O4-C5-C6 171°; C1-C2-O8-C9 -145°; C2-O8-C9-C10 -119° | 0.89

**CC(C)C[P@H]c1ccncc1**

- 1: C1-C2-C4-P5 64°; C2-C4-P5-C6 46°; C4-P5-C6-C7 72° | 0.00
- 2: C1-C2-C4-P5 -66°; C2-C4-P5-C6 -75°; C4-P5-C6-C7 101° | 0.48
- 3: C1-C2-C4-P5 -66°; C2-C4-P5-C6 -78°; C4-P5-C6-C7 -80° | 0.49
- 4: C1-C2-C4-P5 -170°; C2-C4-P5-C6 172°; C4-P5-C6-C7 81° | 0.82

**NC(=O)c1ccc2ccc(S)cc2n1**

- 1: H15-N1-C2-O3 180°; N1-C2-C4-C5 -179°; C9-C10-S11-H21 180° | 0.00
- 2: H15-N1-C2-O3 180°; N1-C2-C4-C5 180°; C9-C10-S11-H21 -3° | 0.21

**O=P(O)(O)O[P@](=O)(O)OCCF**

- 1: O1-P2-O3-H13 -73°; O1-P2-O4-H14 -163°; O1-P2-O5-P6 54°; P2-O5-P6-O7 56°; O5-P6-O8-H15 45°; hydrogen bond O3-H···O7 1.98 Å; hydrogen bond O8-H···O1 1.98 Å | 0.00
- 2: O1-P2-O3-H13 -21°; O1-P2-O4-H14 63°; O1-P2-O5-P6 -43°; P2-O5-P6-O7 -177°; O5-P6-O8-H15 -35°; hydrogen bond O8-H···O1 1.83 Å | 0.01
- 3: O1-P2-O3-H13 13°; O1-P2-O4-H14 -75°; O1-P2-O5-P6 56°; P2-O5-P6-O7 54°; O5-P6-O8-H15 49°; hydrogen bond O4-H···O7 1.99 Å; hydrogen bond O8-H···O1 1.99 Å | 0.03
- 4: O1-P2-O3-H13 -76°; O1-P2-O4-H14 13°; O1-P2-O5-P6 57°; P2-O5-P6-O7 54°; O5-P6-O8-H15 49°; hydrogen bond O3-H···O7 1.96 Å; hydrogen bond O8-H···O1 1.99 Å | 0.29

**O=C1C[C@H](C(F)(F)F)CCN1O**

- 1: C3-C4-C5-F6 -63°; C10-N11-O12-H20 161°; hydrogen bond O12-H···O1 1.91 Å | 0.00
- 2: C3-C4-C5-F6 -60°; C10-N11-O12-H20 -148°; hydrogen bond O12-H···O1 1.94 Å | 3.80
- 3: C3-C4-C5-F6 173°; C10-N11-O12-H20 154°; hydrogen bond O12-H···O1 1.96 Å | 4.60

**COC(=O)[C@](O)(C#N)CC1CC1**

- 1: C1-O2-C3-O4 -1°; O2-C3-C5-O6 180°; C3-C5-O6-H16 -7°; C3-C5-C9-C10 -57°; C5-C9-C10-C11 160°; hydrogen bond O6-H···O4 2.02 Å | 0.00
- 2: C1-O2-C3-O4 2°; O2-C3-C5-O6 -177°; C3-C5-O6-H16 -11°; C3-C5-C9-C10 -176°; C5-C9-C10-C11 -158°; hydrogen bond O6-H···O4 2.03 Å | 0.78
- 3: C1-O2-C3-O4 2°; O2-C3-C5-O6 -177°; C3-C5-O6-H16 -7°; C3-C5-C9-C10 -52°; C5-C9-C10-C11 -82°; hydrogen bond O6-H···O4 2.02 Å | 1.13
- 4: C1-O2-C3-O4 2°; O2-C3-C5-O6 -177°; C3-C5-O6-H16 -12°; C3-C5-C9-C10 178°; C5-C9-C10-C11 83°; hydrogen bond O6-H···O4 2.02 Å | 1.53